Conformers, calculated (gas phase, atoms numbered as in the SMILES, hydrogens last, ±0.4 kJ/mol):

CP(C)[C@]1(Br)CCCC[C@H]2CCC[C@H]([Si](C)(C)C)[C@H]21

conformer	shape	relative energy (kJ/mol)
1	C1-P2-C4-Br5 45°; C13-C14-Si15-C16 -55°; C9 on C10 axial; Si15 on C14 equatorial; C4 on C19 equatorial	0.00
2	C1-P2-C4-Br5 160°; C13-C14-Si15-C16 51°; C9 on C10 axial; Si15 on C14 equatorial; C4 on C19 equatorial	4.29
3	C1-P2-C4-Br5 -52°; C13-C14-Si15-C16 42°	8.72
4	C1-P2-C4-Br5 -82°; C13-C14-Si15-C16 58°; C9 on C10 axial; Si15 on C14 equatorial; C4 on C19 equatorial	28.88
5	C1-P2-C4-Br5 -161°; C13-C14-Si15-C16 -150°	32.40

CP(C)[C@]1(Br)CCCC[C@H]2CCC[C@H]([Si](C)(C)C)[C@@H]21

conformer	shape	relative energy (kJ/mol)
1	C1-P2-C4-Br5 49°; C13-C14-Si15-C16 -85°; C9 on C10 equatorial; Si15 on C14 axial; C4 on C19 equatorial	0.00
2	C1-P2-C4-Br5 53°; C13-C14-Si15-C16 -32°; C9 on C10 equatorial; Si15 on C14 axial; C4 on C19 equatorial	3.08
3	C1-P2-C4-Br5 69°; C13-C14-Si15-C16 130°; C9 on C10 equatorial; Si15 on C14 axial; C4 on C19 equatorial	27.30
4	C1-P2-C4-Br5 68°; C13-C14-Si15-C16 135°; C9 on C10 equatorial; Si15 on C14 axial; C4 on C19 equatorial	28.09
5	C1-P2-C4-Br5 53°; C13-C14-Si15-C16 -57°	32.52

CP(C)[C@]1(Br)CCCC[C@H]2CCC[C@@H]([Si](C)(C)C)[C@H]21

conformer	shape	relative energy (kJ/mol)
1	C1-P2-C4-Br5 63°; C13-C14-Si15-C16 56°; C9 on C10 equatorial; Si15 on C14 equatorial; C4 on C19 axial	0.00
2	C1-P2-C4-Br5 -47°; C13-C14-Si15-C16 -77°; C9 on C10 equatorial; Si15 on C14 equatorial; C4 on C19 axial	3.16
3	C1-P2-C4-Br5 71°; C13-C14-Si15-C16 -165°; C9 on C10 equatorial; Si15 on C14 equatorial; C4 on C19 axial	9.20
4	C1-P2-C4-Br5 164°; C13-C14-Si15-C16 67°	13.74

CP(C)[C@]1(Br)CCCC[C@H]2CCC[C@@H]([Si](C)(C)C)[C@@H]21

conformer	shape	relative energy (kJ/mol)
1	C1-P2-C4-Br5 -38°; C13-C14-Si15-C16 -45°	0.00
2	C1-P2-C4-Br5 61°; C13-C14-Si15-C16 -162°	4.40
3	C1-P2-C4-Br5 55°; C13-C14-Si15-C16 -175°	12.92
4	C1-P2-C4-Br5 73°; C13-C14-Si15-C16 -39°	21.36
5	C1-P2-C4-Br5 171°; C13-C14-Si15-C16 -32°	23.56